Bond dissociation enthalpy by substituent (computed, gas phase, 298.15 K, from a machine-learned potential, ±2 kJ/mol):

substituent	molecule	product	bond dissociation enthalpy (kJ/mol)
methoxycarbonyl	C#Cc1cccc(C(=O)OC)c1	C#Cc1[c]ccc(C(=O)OC)c1 + [H]	477
cyclopropyl	C#Cc1cccc(C2CC2)c1	C#Cc1[c]ccc(C2CC2)c1 + [H]	478
acetoxy	C#Cc1cccc(OC(C)=O)c1	C#Cc1[c]ccc(OC(C)=O)c1 + [H]	480
amino	C#Cc1cccc(N)c1	C#Cc1[c]ccc(N)c1 + [H]	481
fluoro	C#Cc1cccc(F)c1	C#Cc1[c]ccc(F)c1 + [H]	481

substituent	molecule	product	bond dissociation enthalpy (kJ/mol)
dimethylamino	CC(=O)OCCC(C)N(C)C	CC(=O)OCC[CH]N(C)C + [CH3]	334
acetyl	CC(=O)OCCC(C)C(C)=O	CC(=O)[CH]CCOC(C)=O + [CH3]	338
methylthio	CSC(C)CCOC(C)=O	CS[CH]CCOC(C)=O + [CH3]	344
chloro	CC(=O)OCCC(C)Cl	CC(=O)OCC[CH]Cl + [CH3]	374
bromo	CC(=O)OCCC(C)Br	CC(=O)OCC[CH]Br + [CH3]	378

substituent	molecule	product	bond dissociation enthalpy (kJ/mol)
carbamoyl	CSCC(=O)c1cccc(C(N)=O)c1	CSCC(=O)c1cc[c]c(C(N)=O)c1 + [H]	466
acetyl	CSCC(=O)c1cccc(C(C)=O)c1	CSCC(=O)c1cc[c]c(C(C)=O)c1 + [H]	469
phenyl	CSCC(=O)c1cccc(-c2ccccc2)c1	CSCC(=O)c1cc[c]c(-c2ccccc2)c1 + [H]	471
hydroxymethyl	CSCC(=O)c1cccc(CO)c1	CSCC(=O)c1cc[c]c(CO)c1 + [H]	471
trifluoromethyl	CSCC(=O)c1cccc(C(F)(F)F)c1	CSCC(=O)c1cc[c]c(C(F)(F)F)c1 + [H]	478